Bonds broken and formed, computed (gas phase, 298.15 K, bond dissociation enthalpies in kJ/mol, from a machine-learned potential, ±1.9 kJ/mol)

BrN1CC1 + chloromethane, CCl → bromomethane, CBr + ClN1CC1: ΔH 14.1 kJ/mol
  broken: Br-N in BrN1CC1 191.2, C-Cl in chloromethane, CCl 349.7
  formed: Br-C in bromomethane, CBr 293.5, N-Cl in ClN1CC1 233.3

O=C(C=CCCl)CS + hydrogen, [H][H] → CC=CC(=O)CS + hydrogen chloride, Cl: ΔH -76.1 kJ/mol
  broken: C-Cl in O=C(C=CCCl)CS 274.7, H-H in hydrogen, [H][H] 435.4
  formed: C-H in CC=CC(=O)CS 355.1, Cl-H in hydrogen chloride, Cl 431.1

CC(C)(C)CC(=N)C=O + hydrogen chloride, Cl → CC(C)(C)Cl + CC(=N)C=O: ΔH 8.8 kJ/mol
  broken: C-C in CC(C)(C)CC(=N)C=O 323.1, Cl-H in hydrogen chloride, Cl 431.1
  formed: C-Cl in CC(C)(C)Cl 357.3, C-H in CC(=N)C=O 388.1